Bonds broken and formed (calculated, isolated molecules, 298.15 K, bond dissociation enthalpies in kJ/mol, from a machine-learned potential, ±2 kJ/mol):

NC(=O)CC(=O)OCCc1ccccc1 + O → NC(=O)CC(=O)OO + CCc1ccccc1; broken O-C in NC(=O)CC(=O)OCCc1ccccc1 393.5, O-H in O 496.4; formed O-O in NC(=O)CC(=O)OO 197.0, C-H in CCc1ccccc1 425.8; ΔH 889.9 - 622.8 = 267.1 kJ/mol

CCc1cc(C)cc(Cl)n1 + [H][H] → CCc1cccc(Cl)n1 + C; broken C-C in CCc1cc(C)cc(Cl)n1 435.0, H-H in [H][H] 435.4; formed C-H in CCc1cccc(Cl)n1 470.1, C-H in C 438.0; ΔH 870.4 - 908.1 = -37.7 kJ/mol